## Reaction enthalpies from bond strengths (computed, isolated molecules, 298.15 K, bond dissociation enthalpies in kJ/mol, ±2 kJ/mol)

CP(C)CNC(=O)CN + Cl -> CP(C)C(Cl)NC(=O)CN + [H][H]: ΔH 58.7 kJ/mol
  broken: C-H in CP(C)CNC(=O)CN 377.1, Cl-H in Cl 431.1
  formed: C-Cl in CP(C)C(Cl)NC(=O)CN 314.1, H-H in [H][H] 435.4

CSC(N)C(=O)NCN + Br -> CSC(N)C(=O)NCBr + N: ΔH -8.1 kJ/mol
  broken: C-N in CSC(N)C(=O)NCN 349.3, Br-H in Br 364.7
  formed: C-Br in CSC(N)C(=O)NCBr 273.5, N-H in N 448.6

CSCNC(=O)C(C)N + S -> CS + CC(N)C(=O)NCS: ΔH 13.8 kJ/mol
  broken: C-S in CSCNC(=O)C(C)N 314.4, S-H in S 380.5
  formed: C-S in CS 311.1, S-H in CC(N)C(=O)NCS 370.0

CSCNC(=O)C(N)F + F -> FF + CSCNC(=O)CN: ΔH 481.3 kJ/mol
  broken: F-C in CSCNC(=O)C(N)F 417.3, F-H in F 570.3
  formed: F-F in FF 160.4, C-H in CSCNC(=O)CN 345.9